Distorted molecules: calculated positions (Å) and forces (meV/Å, ±9); atoms in the order of the SMILES, hydrogens last

## CC(C)(C)C/N=C/CC(=O)O

Energy above the relaxed shape: 362 meV

atom x y z Fx Fy Fz
C1 -2.606 1.243 0.734 12 18 14
C2 -1.468 0.475 0.066 5 -56 -14
C3 -1.957 -0.914 -0.337 -6 15 -13
C4 -0.990 1.236 -1.166 28 23 -13
C5 -0.330 0.364 1.087 156 9 -56
N6 0.804 -0.374 0.563 -3250 -2351 -19
C7 1.917 0.100 0.453 2469 5858 1457
C8 3.155 -0.469 -0.054 508 -1346 -588
C9 3.056 -1.881 -0.627 373 -53 -92
O10 4.021 -2.392 -1.127 50 -116 -73
O11 1.884 -2.503 -0.541 -45 21 18
H12 -3.446 1.350 0.047 16 -2 5
H13 -2.962 0.720 1.623 -4 -4 5
H14 -2.285 2.243 1.032 -3 -10 -7
H15 -1.173 -1.483 -0.835 -4 3 5
H16 -2.800 -0.830 -1.024 3 3 7
H17 -2.288 -1.480 0.535 1 -1 4
H18 -0.195 0.697 -1.682 -5 0 3
H19 -0.614 2.224 -0.894 0 -4 2
H20 -1.812 1.373 -1.869 -7 -11 -2
H21 -0.696 -0.176 1.963 35 -10 -19
H22 -0.026 1.370 1.405 100 0 -21
H23 2.056 1.238 0.822 -106 -1995 -673
H24 3.911 -0.505 0.734 -112 53 51
H25 3.592 0.157 -0.833 -146 77 45
H26 1.237 -1.891 -0.110 -66 -117 -27

## CC[SiH2]S(C)(=O)=O

Energy above the relaxed shape: 2289 meV

atom x y z Fx Fy Fz
C1 0.421 -1.623 -1.910 -4990 -1419 1937
C2 -0.782 -0.566 -1.614 890 -1197 -2320
Si3 -0.194 0.758 -0.644 -1752 3162 2864
S4 0.120 -0.076 1.427 -307 2485 -3464
C5 0.346 1.216 2.465 2031 7723 669
O6 1.385 -0.696 1.282 1466 -2267 657
O7 -1.143 -0.613 1.777 -1191 -1984 921
H8 -0.118 -2.398 -2.548 1134 434 1158
H9 0.681 -1.968 -0.853 122 -64 -1858
H10 1.204 -1.272 -2.464 2045 1263 -1034
H11 -1.211 -0.039 -2.520 332 -1035 647
H12 -1.579 -1.021 -1.029 -107 -268 -292
H13 -1.392 1.812 -0.408 1337 -1035 -271
H14 0.967 1.505 -1.026 789 195 -333
H15 1.364 2.025 2.179 -2729 -2843 258
H16 -0.477 2.046 2.461 929 -2001 -333
H17 0.560 1.088 3.499 4 -1145 792